Computed conformers (isolated molecules, atoms numbered as in the SMILES, hydrogens last, from a machine-learned potential, ±0.004 eV)

**CC(=O)CC/C=C\Cc1ccccc1**

| conformer | shape | relative energy (eV) |
| --- | --- | --- |
| 1 | C1-C2-C4-C5 152°; C2-C4-C5-C6 -74°; C4-C5-C6-C7 116°; C6-C7-C8-C9 -136°; C7-C8-C9-C10 91° | 0.000 |
| 2 | C1-C2-C4-C5 174°; C2-C4-C5-C6 -171°; C4-C5-C6-C7 99°; C6-C7-C8-C9 -65°; C7-C8-C9-C10 121° | 0.001 |
| 3 | C1-C2-C4-C5 179°; C2-C4-C5-C6 -169°; C4-C5-C6-C7 98°; C6-C7-C8-C9 -65°; C7-C8-C9-C10 120° | 0.002 |
| 4 | C1-C2-C4-C5 169°; C2-C4-C5-C6 -61°; C4-C5-C6-C7 -71°; C6-C7-C8-C9 103°; C7-C8-C9-C10 -9° | 0.035 |
| 5 | C1-C2-C4-C5 -178°; C2-C4-C5-C6 179°; C4-C5-C6-C7 112°; C6-C7-C8-C9 -106°; C7-C8-C9-C10 -86° | 0.058 |

**CC(=O)CC/C=C\N**

| conformer | shape | relative energy (eV) |
| --- | --- | --- |
| 1 | C1-C2-C4-C5 -161°; C2-C4-C5-C6 73°; C4-C5-C6-C7 -104°; C6-C7-N8-H18 33°; hydrogen bond N8-H···O3 2.09 Å | 0.000 |
| 2 | C1-C2-C4-C5 156°; C2-C4-C5-C6 -79°; C4-C5-C6-C7 97°; C6-C7-N8-H18 145°; hydrogen bond N8-H···O3 2.17 Å | 0.066 |
| 3 | C1-C2-C4-C5 -174°; C2-C4-C5-C6 -177°; C4-C5-C6-C7 83°; C6-C7-N8-H18 152° | 0.120 |

**CC(=O)CC/C=C/Oc1ccccc1**

| conformer | shape | relative energy (eV) |
| --- | --- | --- |
| 1 | C1-C2-C4-C5 161°; C2-C4-C5-C6 -69°; C4-C5-C6-C7 107°; C6-C7-O8-C9 141°; C7-O8-C9-C10 -20° | 0.000 |
| 2 | C1-C2-C4-C5 161°; C2-C4-C5-C6 -69°; C4-C5-C6-C7 107°; C6-C7-O8-C9 143°; C7-O8-C9-C10 -20° | 0.000 |
| 3 | C1-C2-C4-C5 -166°; C2-C4-C5-C6 67°; C4-C5-C6-C7 117°; C6-C7-O8-C9 143°; C7-O8-C9-C10 159° | 0.052 |
| 4 | C1-C2-C4-C5 -180°; C2-C4-C5-C6 178°; C4-C5-C6-C7 114°; C6-C7-O8-C9 -148°; C7-O8-C9-C10 26° | 0.055 |